Computed positions (Å), displacements from the relaxed shape (Å), forces (eV/Å, ±0.009) and work on the way back, half of force times distance (eV), distorted molecules. Atoms in the order of the SMILES, hydrogens last

**C=C(C)[C@@H](CN)Cc1ccc([N+](=O)[O-])cc1**

C1: at (2.059, 0.418, 1.493); moved by (0.082, -0.065, -0.039); force (-4.174, 2.273, 1.042); work (0.265)
C2: at (0.827, 1.037, 1.774); moved by (0.039, 0.027, -0.062); force (3.306, -3.279, 2.987); work (0.072)
C3: at (0.238, 0.940, 3.181); moved by (-0.011, -0.004, -0.055); force (2.434, 0.346, 1.475); work (0.055)
C4: at (-0.060, 1.640, 0.870); moved by (0.045, -0.040, 0.051); force (-3.414, 2.781, -3.341); work (0.218)
C5: at (0.585, 2.128, -0.426); moved by (-0.056, -0.034, -0.008); force (1.403, 4.646, 1.161); work (0.123)
N6: at (-0.233, 2.924, -1.418); moved by (0.029, 0.031, -0.110); force (-1.984, -2.509, 4.559); work (0.318)
C7: at (-1.349, 0.853, 0.488); moved by (-0.030, 0.064, 0.034); force (2.199, -3.104, -0.414); work (0.139)
C8: at (-0.987, -0.412, -0.341); moved by (-0.040, 0.040, -0.036); force (0.257, -1.185, 6.190); work (0.140)
C9: at (-0.591, -1.625, 0.310); moved by (-0.008, -0.002, -0.053); force (0.177, -0.799, 2.814); work (0.074)
C10: at (-0.204, -2.812, -0.350); moved by (0.017, -0.047, -0.013); force (-1.680, 4.588, -2.852); work (0.104)
C11: at (-0.245, -2.738, -1.798); moved by (-0.022, -0.019, -0.076); force (0.536, 0.432, 2.146); work (0.092)
N12: at (0.208, -3.929, -2.525); moved by (0.054, -0.008, -0.053); force (-0.602, -1.241, 4.193); work (0.122)
O13: at (0.510, -4.951, -1.852); moved by (0.061, -0.030, -0.019); force (-0.082, 1.486, -0.807); work (0.017)
O14: at (0.128, -3.887, -3.690); moved by (-0.026, -0.035, 0.003); force (0.231, -0.068, -4.067); work (0.008)
C15: at (-0.606, -1.560, -2.464); moved by (-0.027, 0.016, -0.042); force (0.378, -1.810, 2.479); work (0.072)
C16: at (-0.998, -0.487, -1.623); moved by (-0.058, -0.042, 0.079); force (-0.188, 2.312, -8.258); work (0.369)
H17: at (2.527, -0.040, 2.354); moved by (-0.049, -0.039, 0.063); force (0.589, -0.135, -0.662); work (0.033)
H18: at (2.326, 0.548, 0.470); moved by (-0.058, 0.037, -0.062); force (1.156, -0.593, -0.284); work (0.036)
H19: at (-0.674, 0.418, 3.245); moved by (0.019, 0.025, -0.032); force (-1.169, -0.844, -0.265); work (0.017)
H20: at (0.940, 0.446, 3.950); moved by (-0.015, -0.012, 0.045); force (-0.862, 0.610, -1.357); work (0.028)
H21: at (0.016, 1.927, 3.618); moved by (-0.029, -0.019, 0.000); force (0.170, -0.076, -0.376); work (0.002)
H22: at (-0.566, 2.516, 1.335); moved by (-0.036, -0.051, 0.027); force (0.762, -0.065, 0.077); work (0.011)
H23: at (1.551, 2.749, -0.090); moved by (0.047, -0.002, 0.001); force (-1.876, -1.034, -0.557); work (0.043)
H24: at (0.978, 1.379, -0.964); moved by (-0.050, 0.071, 0.010); force (1.254, -3.036, -1.761); work (0.148)
H25: at (0.280, 3.180, -2.165); moved by (0.048, 0.002, -0.022); force (2.157, 1.078, -2.738); work (-0.083)
H26: at (-0.589, 3.716, -0.928); moved by (-0.014, -0.029, -0.069); force (-0.198, 0.713, -0.095); work (0.006)
H27: at (-1.904, 0.552, 1.350); moved by (-0.063, 0.038, -0.021); force (-0.311, -0.140, 0.572); work (-0.001)
H28: at (-1.952, 1.384, -0.159); moved by (0.049, -0.001, -0.010); force (-1.166, 1.703, -1.013); work (0.024)
H29: at (-0.602, -1.641, 1.498); moved by (-0.017, 0.001, 0.054); force (0.086, 0.000, -2.638); work (0.072)
H30: at (0.038, -3.658, 0.142); moved by (-0.020, 0.018, -0.025); force (0.802, -2.501, 1.381); work (0.048)
H31: at (-0.533, -1.568, -3.520); moved by (0.040, 0.018, -0.019); force (-0.230, 0.475, -0.732); work (-0.007)
H32: at (-1.223, 0.439, -2.251); moved by (-0.005, -0.022, -0.029); force (0.040, -1.025, 1.144); work (0.005)

Sum of the work: 2.571 eV. Energy above the relaxed shape: 2.556 eV

**C#CCc1cc(-c2ccc(C(F)(F)F)cc2)no1**

C1: at (3.152, -0.847, 4.312); moved by (-0.153, -0.031, 0.020); force (3.604, 0.545, -9.089); work (0.375)
C2: at (3.661, -0.791, 3.111); moved by (0.011, 0.016, -0.028); force (-3.538, 0.023, 9.224); work (0.148)
C3: at (3.973, -0.768, 1.747); moved by (-0.079, 0.028, 0.011); force (8.402, 2.337, 3.319); work (0.281)
C4: at (2.993, -0.566, 0.929); moved by (0.094, -0.025, 0.103); force (-7.946, 2.636, -10.041); work (0.924)
C5: at (1.666, -0.386, 0.911); moved by (0.090, -0.046, -0.112); force (-2.881, 0.317, 7.592); work (0.562)
C6: at (1.120, -0.226, -0.340); moved by (0.055, -0.071, -0.045); force (-0.928, 0.906, -2.137); work (0.010)
C7: at (-0.319, 0.123, -0.744); moved by (0.001, 0.021, -0.032); force (3.241, -3.209, 7.736); work (0.156)
C8: at (-1.377, -0.022, 0.106); moved by (-0.014, -0.003, -0.096); force (-0.673, -0.064, 6.394); work (0.302)
C9: at (-2.680, 0.326, -0.126); moved by (-0.004, 0.112, 0.065); force (-2.801, -0.982, -2.465); work (0.130)
C10: at (-3.046, 0.544, -1.550); moved by (-0.101, -0.025, -0.046); force (7.008, 0.819, 1.687); work (0.403)
C11: at (-4.319, 0.892, -1.886); moved by (0.028, 0.032, 0.062); force (-3.625, 0.570, -5.308); work (0.206)
F12: at (-4.467, 2.243, -2.318); moved by (0.072, 0.070, -0.174); force (-0.186, -2.775, 1.052); work (0.195)
F13: at (-5.209, 0.548, -1.025); moved by (0.046, 0.088, 0.029); force (-1.409, 0.575, 0.552); work (-0.001)
F14: at (-4.593, 0.056, -3.106); moved by (0.040, -0.198, 0.001); force (-0.156, 2.085, 2.085); work (0.208)
C15: at (-1.986, 0.724, -2.521); moved by (-0.078, 0.030, -0.094); force (-0.326, -1.358, 3.486); work (0.171)
C16: at (-0.696, 0.373, -1.886); moved by (-0.093, -0.090, 0.148); force (0.692, 4.479, -15.878); work (1.409)
N17: at (2.082, -0.277, -1.241); moved by (0.064, -0.035, -0.048); force (0.442, -0.038, 0.781); work (0.004)
O18: at (3.273, -0.465, -0.526); moved by (0.085, 0.022, -0.042); force (0.027, -0.496, 1.456); work (0.035)
H19: at (2.931, -0.987, 5.293); moved by (-0.081, -0.163, -0.020); force (-0.545, -0.226, 2.168); work (-0.019)
H20: at (4.942, -0.089, 1.450); moved by (0.130, -0.059, -0.123); force (-2.203, -1.038, 0.951); work (0.171)
H21: at (4.351, -1.669, 1.524); moved by (-0.157, 0.083, 0.049); force (1.739, -3.692, -0.748); work (0.308)
H22: at (1.009, -0.274, 2.065); moved by (-0.051, 0.044, 0.101); force (2.090, -0.509, -3.926); work (0.263)
H23: at (-1.114, -0.255, 1.203); moved by (0.043, 0.051, -0.019); force (-0.569, 0.182, -1.667); work (-0.008)
H24: at (-3.621, 0.211, 0.564); moved by (-0.139, 0.096, 0.044); force (2.553, 0.226, -0.959); work (0.188)
H25: at (-2.189, 1.072, -3.580); moved by (-0.061, 0.101, -0.131); force (0.669, -0.755, 1.602); work (0.163)
H26: at (0.260, 0.530, -2.714); moved by (0.051, -0.027, 0.026); force (-2.683, -0.558, 2.133); work (0.033)

Sum of the work: 6.617 eV. Energy above the relaxed shape: 6.726 eV